Bond dissociation enthalpy by substituent, computed (gas phase, 298.15 K, ±0.02 eV):

| substituent | molecule | product | bond dissociation enthalpy (eV) |
| --- | --- | --- | --- |
| hydroxy | CC(CO)Cc1ccccc1 | [CH3] + OC[CH]Cc1ccccc1 | 3.877 |
| acetyl | CC(=O)CC(C)Cc1ccccc1 | CC(=O)C[CH]Cc1ccccc1 + [CH3] | 3.837 |
| amino | CC(CN)Cc1ccccc1 | [CH3] + NC[CH]Cc1ccccc1 | 3.896 |
| methylsulfonyl | CC(Cc1ccccc1)CS(C)(=O)=O | [CH3] + CS(=O)(=O)C[CH]Cc1ccccc1 | 3.757 |
| fluoro | CC(CF)Cc1ccccc1 | [CH3] + FC[CH]Cc1ccccc1 | 3.907 |
| methylthio | CSCC(C)Cc1ccccc1 | CSC[CH]Cc1ccccc1 + [CH3] | 3.784 |
| formyl | CC(CC=O)Cc1ccccc1 | [CH3] + O=CC[CH]Cc1ccccc1 | 3.844 |
| mercapto | CC(CS)Cc1ccccc1 | [CH3] + SC[CH]Cc1ccccc1 | 3.822 |
| carboxy | CC(CC(=O)O)Cc1ccccc1 | [CH3] + O=C(O)C[CH]Cc1ccccc1 | 3.872 |
| hydroxymethyl | CC(CCO)Cc1ccccc1 | [CH3] + OCC[CH]Cc1ccccc1 | 3.799 |
| dimethylamino | CC(Cc1ccccc1)CN(C)C | [CH3] + CN(C)C[CH]Cc1ccccc1 | 3.835 |
| methoxycarbonyl | COC(=O)CC(C)Cc1ccccc1 | COC(=O)C[CH]Cc1ccccc1 + [CH3] | 3.880 |
| ethyl | CCCC(C)Cc1ccccc1 | CCC[CH]Cc1ccccc1 + [CH3] | 3.844 |
| phenyl | CC(Cc1ccccc1)Cc1ccccc1 | [CH3] + [CH](Cc1ccccc1)Cc1ccccc1 | 3.865 |
| chloro | CC(CCl)Cc1ccccc1 | [CH3] + ClC[CH]Cc1ccccc1 | 3.836 |
| cyano | CC(CC#N)Cc1ccccc1 | [CH3] + N#CC[CH]Cc1ccccc1 | 3.950 |
| tert-butyl | CC(Cc1ccccc1)CC(C)(C)C | [CH3] + CC(C)(C)C[CH]Cc1ccccc1 | 3.726 |
| acetoxy | CC(=O)OCC(C)Cc1ccccc1 | CC(=O)OC[CH]Cc1ccccc1 + [CH3] | 3.855 |
| nitro | CC(Cc1ccccc1)C[N+](=O)[O-] | [CH3] + O=[N+]([O-])C[CH]Cc1ccccc1 | 3.866 |
| vinyl | C=CCC(C)Cc1ccccc1 | C=CC[CH]Cc1ccccc1 + [CH3] | 3.863 |